**Bonds broken and formed (calculated, isolated molecules, 298.15 K, bond dissociation enthalpies in kJ/mol, machine-learned potential, ±2 kJ/mol)**

NCCC#CCCO + ammonia (N) -> ethanolamine (NCCO) + C#CCCN: ΔH 48.7 kJ/mol
  broken: C-C in NCCC#CCCO 525.3, N-H in ammonia (N) 448.6
  formed: C-N in ethanolamine (NCCO) 368.7, C-H in C#CCCN 556.5

O=CCC#CCCl + hydrogen peroxide (OO) -> OCCl + O=CCC#CO: ΔH -192.6 kJ/mol
  broken: C-C in O=CCC#CCCl 503.6, O-O in hydrogen peroxide (OO) 209.5
  formed: C-O in OCCl 395.7, C-O in O=CCC#CO 510.0

OCC#CBr + water (O) -> hydrogen peroxide (OO) + CC#CBr: ΔH 241.2 kJ/mol
  broken: O-C in OCC#CBr 335.4, O-H in water (O) 496.4
  formed: O-O in hydrogen peroxide (OO) 209.5, C-H in CC#CBr 381.1

OCCC#CCS + hydrogen fluoride (F) -> FCS + (2-hydroxyethyl)acetylene (C#CCCO): ΔH 59.1 kJ/mol
  broken: C-C in OCCC#CCS 487.3, F-H in hydrogen fluoride (F) 570.3
  formed: C-F in FCS 441.7, C-H in (2-hydroxyethyl)acetylene (C#CCCO) 556.8

OCCCC#CC1CO1 + water (O) -> OCCCO + ethynyloxirane (C#CC1CO1): ΔH 65.7 kJ/mol
  broken: C-C in OCCCC#CC1CO1 529.4, O-H in water (O) 496.4
  formed: C-O in OCCCO 401.1, C-H in ethynyloxirane (C#CC1CO1) 559.0